Effects of one substituent, calculated (gas phase, 298.15 K, ±0.5 kcal/mol)

**Bond dissociation enthalpy**

{"substituent": "acetyl", "molecule": "CC(=O)CC(O)C[N+](=O)[O-]", "product": "CC(=O)CC(O)[CH][N+](=O)[O-] + [H]", "bond_dissociation_enthalpy_kcal_per_mol": 97.6}
{"substituent": "methoxycarbonyl", "molecule": "COC(=O)CC(O)C[N+](=O)[O-]", "product": "COC(=O)CC(O)[CH][N+](=O)[O-] + [H]", "bond_dissociation_enthalpy_kcal_per_mol": 98.0}
{"substituent": "carboxy", "molecule": "O=C(O)CC(O)C[N+](=O)[O-]", "product": "O=C(O)CC(O)[CH][N+](=O)[O-] + [H]", "bond_dissociation_enthalpy_kcal_per_mol": 98.2}
{"substituent": "amino", "molecule": "NCC(O)C[N+](=O)[O-]", "product": "NCC(O)[CH][N+](=O)[O-] + [H]", "bond_dissociation_enthalpy_kcal_per_mol": 98.2}
{"substituent": "vinyl", "molecule": "C=CCC(O)C[N+](=O)[O-]", "product": "C=CCC(O)[CH][N+](=O)[O-] + [H]", "bond_dissociation_enthalpy_kcal_per_mol": 98.5}
{"substituent": "acetamido", "molecule": "CC(=O)NCC(O)C[N+](=O)[O-]", "product": "CC(=O)NCC(O)[CH][N+](=O)[O-] + [H]", "bond_dissociation_enthalpy_kcal_per_mol": 98.6}
{"substituent": "H", "molecule": "CC(O)C[N+](=O)[O-]", "product": "CC(O)[CH][N+](=O)[O-] + [H]", "bond_dissociation_enthalpy_kcal_per_mol": 98.7}
{"substituent": "phenyl", "molecule": "O=[N+]([O-])CC(O)Cc1ccccc1", "product": "O=[N+]([O-])[CH]C(O)Cc1ccccc1 + [H]", "bond_dissociation_enthalpy_kcal_per_mol": 98.7}
{"substituent": "methyl", "molecule": "CCC(O)C[N+](=O)[O-]", "product": "CCC(O)[CH][N+](=O)[O-] + [H]", "bond_dissociation_enthalpy_kcal_per_mol": 98.9}
{"substituent": "hydroxy", "molecule": "O=[N+]([O-])CC(O)CO", "product": "O=[N+]([O-])[CH]C(O)CO + [H]", "bond_dissociation_enthalpy_kcal_per_mol": 98.9}
{"substituent": "methoxy", "molecule": "COCC(O)C[N+](=O)[O-]", "product": "COCC(O)[CH][N+](=O)[O-] + [H]", "bond_dissociation_enthalpy_kcal_per_mol": 99.0}
{"substituent": "fluoro", "molecule": "O=[N+]([O-])CC(O)CF", "product": "O=[N+]([O-])[CH]C(O)CF + [H]", "bond_dissociation_enthalpy_kcal_per_mol": 99.3}

**Proton affinity**

{"substituent": "fluoro", "molecule": "O=C1CC(c2ccccc2)CCN1F", "product": "[OH+]=C1CC(c2ccccc2)CCN1F", "proton_affinity_kcal_per_mol": 212.4}
{"substituent": "chloro", "molecule": "O=C1CC(c2ccccc2)CCN1Cl", "product": "[OH+]=C1CC(c2ccccc2)CCN1Cl", "proton_affinity_kcal_per_mol": 214.1}
{"substituent": "methylsulfonyl", "molecule": "CS(=O)(=O)N1CCC(c2ccccc2)CC1=O", "product": "CS(=O)(=O)N1CCC(c2ccccc2)CC1=[OH+]", "proton_affinity_kcal_per_mol": 214.8}
{"substituent": "bromo", "molecule": "O=C1CC(c2ccccc2)CCN1Br", "product": "[OH+]=C1CC(c2ccccc2)CCN1Br", "proton_affinity_kcal_per_mol": 215.3}
{"substituent": "carbamoyl", "molecule": "NC(=O)N1CCC(c2ccccc2)CC1=O", "product": "NC(=O)N1CCC(c2ccccc2)CC1=[OH+]", "proton_affinity_kcal_per_mol": 217.8}
{"substituent": "hydroxymethyl", "molecule": "O=C1CC(c2ccccc2)CCN1CO", "product": "OCN1CCC(c2ccccc2)CC1=[OH+]", "proton_affinity_kcal_per_mol": 218.0}
{"substituent": "mercapto", "molecule": "O=C1CC(c2ccccc2)CCN1S", "product": "[OH+]=C1CC(c2ccccc2)CCN1S", "proton_affinity_kcal_per_mol": 218.7}
{"substituent": "H", "molecule": "O=C1CC(c2ccccc2)CCN1", "product": "[OH+]=C1CC(c2ccccc2)CCN1", "proton_affinity_kcal_per_mol": 219.4}
{"substituent": "methoxy", "molecule": "CON1CCC(c2ccccc2)CC1=O", "product": "CON1CCC(c2ccccc2)CC1=[OH+]", "proton_affinity_kcal_per_mol": 222.2}
{"substituent": "amino", "molecule": "NN1CCC(c2ccccc2)CC1=O", "product": "NN1CCC(c2ccccc2)CC1=[OH+]", "proton_affinity_kcal_per_mol": 224.2}
{"substituent": "cyclopropyl", "molecule": "O=C1CC(c2ccccc2)CCN1C1CC1", "product": "[OH+]=C1CC(c2ccccc2)CCN1C1CC1", "proton_affinity_kcal_per_mol": 225.0}
{"substituent": "isopropyl", "molecule": "CC(C)N1CCC(c2ccccc2)CC1=O", "product": "CC(C)N1CCC(c2ccccc2)CC1=[OH+]", "proton_affinity_kcal_per_mol": 225.8}

{"substituent": "cyano", "molecule": "N#CCC(=O)NCCl", "product": "N#CCC(=[OH+])NCCl", "proton_affinity_kcal_per_mol": 192.2}
{"substituent": "trifluoromethyl", "molecule": "O=C(CC(F)(F)F)NCCl", "product": "[OH+]=C(CC(F)(F)F)NCCl", "proton_affinity_kcal_per_mol": 197.3}
{"substituent": "chloro", "molecule": "O=C(CCl)NCCl", "product": "[OH+]=C(CCl)NCCl", "proton_affinity_kcal_per_mol": 198.8}
{"substituent": "ethynyl", "molecule": "C#CCC(=O)NCCl", "product": "C#CCC(=[OH+])NCCl", "proton_affinity_kcal_per_mol": 203.8}
{"substituent": "hydroxy", "molecule": "O=C(CO)NCCl", "product": "OCC(=[OH+])NCCl", "proton_affinity_kcal_per_mol": 205.0}
{"substituent": "methylthio", "molecule": "CSCC(=O)NCCl", "product": "CSCC(=[OH+])NCCl", "proton_affinity_kcal_per_mol": 206.7}
{"substituent": "vinyl", "molecule": "C=CCC(=O)NCCl", "product": "C=CCC(=[OH+])NCCl", "proton_affinity_kcal_per_mol": 208.3}
{"substituent": "carboxy", "molecule": "O=C(O)CC(=O)NCCl", "product": "O=C(O)CC(=[OH+])NCCl", "proton_affinity_kcal_per_mol": 208.3}
{"substituent": "phenyl", "molecule": "O=C(Cc1ccccc1)NCCl", "product": "[OH+]=C(Cc1ccccc1)NCCl", "proton_affinity_kcal_per_mol": 210.7}
{"substituent": "hydroxymethyl", "molecule": "O=C(CCO)NCCl", "product": "OCCC(=[OH+])NCCl", "proton_affinity_kcal_per_mol": 213.3}
{"substituent": "benzyl", "molecule": "O=C(CCc1ccccc1)NCCl", "product": "[OH+]=C(CCc1ccccc1)NCCl", "proton_affinity_kcal_per_mol": 213.4}
{"substituent": "carbamoyl", "molecule": "NC(=O)CC(=O)NCCl", "product": "NC(=O)CC(=[OH+])NCCl", "proton_affinity_kcal_per_mol": 214.5}